Relaxed molecules: calculated positions (Å); atoms in the order of the SMILES, hydrogens last

**C=C(CO/C=C\C(N)=O)C1CC1**

C5=C6 Z: O4 and C7 on the same side

atom x y z
C1 -0.283 -1.355 -2.405
C2 0.133 -0.288 -1.718
C3 1.521 -0.257 -1.146
O4 1.507 -0.102 0.280
C5 1.059 -1.188 0.954
C6 0.670 -1.164 2.233
C7 0.585 -0.002 3.149
N8 0.881 1.219 2.631
O9 0.239 -0.152 4.309
C10 -0.691 0.915 -1.455
C11 -1.550 0.971 -0.212
C12 -2.186 0.895 -1.569
H13 -1.262 -1.390 -2.861
H14 0.357 -2.218 -2.535
H15 2.074 0.607 -1.509
H16 2.071 -1.164 -1.406
H17 1.054 -2.113 0.389
H18 0.381 -2.101 2.682
H19 0.894 1.994 3.267
H20 1.249 1.308 1.703
H21 -0.206 1.849 -1.715
H22 -1.575 0.085 0.402
H23 -1.591 1.904 0.330
H24 -2.662 -0.034 -1.843
H25 -2.666 1.781 -1.955

**C=C(C)CC(=O)O/N=C/C(C)=O**

N8=C9 E: O7 and C10 on opposite sides

atom x y z
C1 3.676 1.233 1.103
C2 2.960 0.303 0.471
C3 3.278 -1.159 0.544
C4 1.787 0.689 -0.384
C5 0.472 0.180 0.154
O6 0.264 -0.330 1.208
O7 -0.498 0.420 -0.803
N8 -1.774 0.031 -0.378
C9 -2.622 0.268 -1.301
C10 -4.052 -0.067 -1.047
C11 -4.418 -0.675 0.273
O12 -4.856 0.169 -1.924
H13 3.426 2.282 1.032
H14 4.528 0.961 1.710
H15 2.441 -1.712 0.971
H16 4.159 -1.336 1.158
H17 3.466 -1.561 -0.452
H18 1.704 1.773 -0.469
H19 1.897 0.304 -1.400
H20 -2.359 0.703 -2.260
H21 -4.106 -0.020 1.085
H22 -5.490 -0.839 0.303
H23 -3.884 -1.615 0.409

**C#CC/C=C\CCc1ccccc1**

C4=C5 Z: C3 and C6 on the same side

atom x y z
C1 0.990 -0.726 4.308
C2 0.765 -0.560 3.136
C3 0.517 -0.369 1.706
C4 1.515 -1.107 0.856
C5 1.238 -1.846 -0.221
C6 -0.113 -2.094 -0.818
C7 -0.430 -1.118 -1.968
C8 -0.593 0.292 -1.471
C9 0.466 1.197 -1.502
C10 0.330 2.472 -0.963
C11 -0.873 2.861 -0.384
C12 -1.941 1.970 -0.355
C13 -1.798 0.697 -0.895
H14 1.180 -0.868 5.342
H15 -0.501 -0.674 1.469
H16 0.572 0.700 1.478
H17 2.550 -0.997 1.157
H18 2.077 -2.283 -0.752
H19 -0.153 -3.114 -1.204
H20 -0.896 -2.010 -0.063
H21 0.370 -1.161 -2.708
H22 -1.348 -1.442 -2.462
H23 1.407 0.897 -1.944
H24 1.163 3.161 -0.995
H25 -0.980 3.851 0.036
H26 -2.882 2.266 0.086
H27 -2.633 0.006 -0.869

**ClC=C=Cc1ccncc1**

atom x y z
Cl1 -2.909 3.242 -0.782
C2 -2.906 1.626 -0.149
C3 -1.873 1.123 0.465
C4 -0.832 0.603 1.071
C5 0.246 -0.127 0.390
C6 0.277 -0.299 -0.994
C7 1.331 -1.000 -1.558
N8 2.339 -1.532 -0.856
C9 2.301 -1.360 0.466
C10 1.291 -0.674 1.129
H11 -3.827 1.088 -0.308
H12 -0.747 0.711 2.147
H13 -0.505 0.109 -1.619
H14 1.375 -1.144 -2.630
H15 3.121 -1.793 1.026
H16 1.320 -0.570 2.205

**[N-]=[N+]=N[C@H]1CCC[C@@H](F)C1**

C8 [C@@H]: H18, F9, C10 clockwise seen from C7

atom x y z
N1 3.747 -0.339 -0.094
N2 2.903 0.311 -0.489
N3 2.078 1.088 -0.975
C4 0.675 0.768 -0.631
C5 0.250 -0.593 -1.170
C6 -1.211 -0.873 -0.827
C7 -1.451 -0.784 0.678
C8 -1.020 0.571 1.191
F9 -1.188 0.618 2.572
C10 0.432 0.862 0.871
H11 0.103 1.545 -1.138
H12 0.413 -0.625 -2.247
H13 0.883 -1.364 -0.718
H14 -1.848 -0.150 -1.344
H15 -1.496 -1.859 -1.192
H16 -2.501 -0.949 0.918
H17 -0.867 -1.548 1.195
H18 -1.661 1.353 0.773
H19 0.707 1.850 1.239
H20 1.051 0.122 1.389

**C=C(C)/C=C(\O)CF**

C4=C5 Z: C2 and O6 on the same side

atom x y z
C1 0.661 -0.075 1.947
C2 -0.180 -0.560 1.020
C3 -1.426 -1.304 1.406
C4 0.046 -0.410 -0.424
C5 0.449 0.722 -1.012
O6 0.734 1.890 -0.381
C7 0.622 0.901 -2.486
F8 0.330 -0.260 -3.166
H9 0.448 -0.188 3.001
H10 1.603 0.384 1.677
H11 -1.516 -1.394 2.487
H12 -1.410 -2.307 0.975
H13 -2.312 -0.803 1.017
H14 -0.207 -1.236 -1.073
H15 0.549 1.770 0.559
H16 -0.040 1.690 -2.842
H17 1.652 1.180 -2.706

**CC(=O)O[C@H]1C[C@@H]1/C=C/Br**

C8=C9 E: C7 and Br10 on opposite sides

atom x y z
C1 2.226 0.648 -2.367
C2 1.232 0.761 -1.253
O3 1.298 1.516 -0.320
O4 0.213 -0.114 -1.426
C5 -0.752 -0.078 -0.397
C6 -1.624 -1.275 -0.282
C7 -0.568 -0.987 0.770
C8 -0.947 -0.541 2.132
C9 -0.704 0.698 2.549
Br10 -1.168 1.290 4.275
H11 2.676 -0.343 -2.351
H12 1.725 0.769 -3.323
H13 2.992 1.405 -2.242
H14 -1.170 0.902 -0.228
H15 -2.660 -1.111 -0.025
H16 -1.429 -2.094 -0.958
H17 0.300 -1.632 0.708
H18 -1.420 -1.256 2.795
H19 -0.216 1.448 1.944

**C=C(C)/C=C\C=C/N**

C4=C5 Z: C2 and C6 on the same side
C6=C7 Z: C5 and N8 on the same side

atom x y z
C1 2.181 -0.027 -2.336
C2 1.101 0.078 -1.541
C3 -0.125 0.793 -2.031
C4 1.168 -0.504 -0.204
C5 0.259 -0.534 0.799
C6 -1.095 -0.032 0.859
C7 -1.837 -0.032 1.987
N8 -1.454 -0.513 3.229
H9 2.189 0.394 -3.332
H10 3.073 -0.536 -2.000
H11 -0.984 0.122 -2.066
H12 0.043 1.182 -3.033
H13 -0.382 1.625 -1.376
H14 2.120 -0.977 0.011
H15 0.605 -1.038 1.696
H16 -1.574 0.353 -0.025
H17 -2.856 0.325 1.948
H18 -1.969 -0.136 4.005
H19 -0.465 -0.542 3.410